# Conformers, computed (isolated molecules, atoms numbered as in the SMILES, hydrogens last, from a machine-learned potential, ±0.004 eV)

## COC(=O)CC(=C=O)c1ccc(C)cc1

{"conformer": "1", "shape": "C1-O2-C3-O4 -1°; O2-C3-C5-C6 -51°; C3-C5-C6-C7 113°; C5-C6-C9-C10 -1°", "delta_e_ev": 0.000}
{"conformer": "2", "shape": "C1-O2-C3-O4 2°; O2-C3-C5-C6 59°; C3-C5-C6-C7 -110°; C5-C6-C9-C10 180°", "delta_e_ev": 0.001}
{"conformer": "3", "shape": "C1-O2-C3-O4 2°; O2-C3-C5-C6 66°; C3-C5-C6-C7 -105°; C5-C6-C9-C10 -6°", "delta_e_ev": 0.003}
{"conformer": "4", "shape": "C1-O2-C3-O4 -1°; O2-C3-C5-C6 145°; C3-C5-C6-C7 108°; C5-C6-C9-C10 178°", "delta_e_ev": 0.014}
{"conformer": "5", "shape": "C1-O2-C3-O4 1°; O2-C3-C5-C6 -144°; C3-C5-C6-C7 -107°; C5-C6-C9-C10 -1°", "delta_e_ev": 0.015}

## COC(=O)CC(F)=C=O

{"conformer": "1", "shape": "C1-O2-C3-O4 1°; O2-C3-C5-C6 -159°; C3-C5-C6-F7 69°", "delta_e_ev": 0.000}
{"conformer": "2", "shape": "C1-O2-C3-O4 1°; O2-C3-C5-C6 35°; C3-C5-C6-F7 64°", "delta_e_ev": 0.007}

## COC(C)=C=O

{"conformer": "1", "shape": "C1-O2-C3-C4 -81°", "delta_e_ev": 0.000}
{"conformer": "2", "shape": "C1-O2-C3-C4 -180°", "delta_e_ev": 0.002}

## COCC(=C=O)C(=O)O

{"conformer": "1", "shape": "C1-O2-C3-C4 67°; O2-C3-C4-C5 80°; C3-C4-C7-O8 -2°; C4-C7-O9-H15 179°", "delta_e_ev": 0.000}
{"conformer": "2", "shape": "C1-O2-C3-C4 -173°; O2-C3-C4-C5 -86°; C3-C4-C7-O8 5°; C4-C7-O9-H15 -180°", "delta_e_ev": 0.040}
{"conformer": "3", "shape": "C1-O2-C3-C4 67°; O2-C3-C4-C5 79°; C3-C4-C7-O8 177°; C4-C7-O9-H15 -180°", "delta_e_ev": 0.081}
{"conformer": "4", "shape": "C1-O2-C3-C4 175°; O2-C3-C4-C5 92°; C3-C4-C7-O8 175°; C4-C7-O9-H15 180°", "delta_e_ev": 0.101}
{"conformer": "5", "shape": "C1-O2-C3-C4 180°; O2-C3-C4-C5 0°; C3-C4-C7-O8 180°; C4-C7-O9-H15 -180°", "delta_e_ev": 0.106}

## COCC(=C=O)CB(O)O

{"conformer": "1", "shape": "C1-O2-C3-C4 -74°; O2-C3-C4-C5 105°; C3-C4-C7-B8 64°; C4-C7-B8-O9 -24°; C7-B8-O9-H18 1°; hydrogen bond O9-H···O2 1.77 Å", "delta_e_ev": 0.000}
{"conformer": "2", "shape": "C1-O2-C3-C4 172°; O2-C3-C4-C5 100°; C3-C4-C7-B8 68°; C4-C7-B8-O9 167°; C7-B8-O9-H18 -2°; hydrogen bond O10-H···O2 1.80 Å", "delta_e_ev": 0.147}
{"conformer": "3", "shape": "C1-O2-C3-C4 174°; O2-C3-C4-C5 107°; C3-C4-C7-B8 -73°; C4-C7-B8-O9 159°; C7-B8-O9-H18 177°", "delta_e_ev": 0.198}
{"conformer": "4", "shape": "C1-O2-C3-C4 -68°; O2-C3-C4-C5 127°; C3-C4-C7-B8 -38°; C4-C7-B8-O9 62°; C7-B8-O9-H18 -3°; hydrogen bond O9-H···O2 1.94 Å", "delta_e_ev": 0.202}
{"conformer": "5", "shape": "C1-O2-C3-C4 175°; O2-C3-C4-C5 110°; C3-C4-C7-B8 -68°; C4-C7-B8-O9 -27°; C7-B8-O9-H18 1°", "delta_e_ev": 0.279}

## COCC(=C=O)CC(C)C

{"conformer": "1", "shape": "C1-O2-C3-C4 69°; O2-C3-C4-C5 -119°; C3-C4-C7-C8 63°; C4-C7-C8-C9 63°", "delta_e_ev": 0.000}
{"conformer": "2", "shape": "C1-O2-C3-C4 -69°; O2-C3-C4-C5 115°; C3-C4-C7-C8 166°; C4-C7-C8-C9 171°", "delta_e_ev": 0.020}
{"conformer": "3", "shape": "C1-O2-C3-C4 178°; O2-C3-C4-C5 104°; C3-C4-C7-C8 72°; C4-C7-C8-C9 61°", "delta_e_ev": 0.036}
{"conformer": "4", "shape": "C1-O2-C3-C4 -70°; O2-C3-C4-C5 112°; C3-C4-C7-C8 -98°; C4-C7-C8-C9 -67°", "delta_e_ev": 0.040}
{"conformer": "5", "shape": "C1-O2-C3-C4 -70°; O2-C3-C4-C5 113°; C3-C4-C7-C8 -101°; C4-C7-C8-C9 -179°", "delta_e_ev": 0.041}